# Conformers, computed (gas phase, atoms numbered as in the SMILES, hydrogens last, ±0.1 kcal/mol)

## Cc1nnc(NCCO[C@H]2C[C@H]3C[C@@H]4CCOC[C@H]4C[C@H]3N2)[nH]1

{"conformer": "1", "shape": "N4-C5-N6-C7 -139°; C5-N6-C7-C8 -98°; N6-C7-C8-O9 66°; C7-C8-O9-C10 -177°; C8-O9-C10-C11 165°; C11 on C12 axial; C15 on C14 equatorial; C18 on C19 equatorial; N22 on C21 equatorial; C13 on C14 equatorial; C20 on C19 equatorial; hydrogen bond N23-H···O9 1.93 Å", "energy_above_the_lowest_kcal_per_mol": 0.00}
{"conformer": "2", "shape": "N4-C5-N6-C7 -8°; C5-N6-C7-C8 -180°; N6-C7-C8-O9 59°; C7-C8-O9-C10 -168°; C8-O9-C10-C11 174°; C11 on C12 axial; C15 on C14 equatorial; C18 on C19 equatorial; N22 on C21 equatorial; C13 on C14 equatorial; C20 on C19 equatorial", "energy_above_the_lowest_kcal_per_mol": 2.17}
{"conformer": "3", "shape": "N4-C5-N6-C7 -9°; C5-N6-C7-C8 -68°; N6-C7-C8-O9 -62°; C7-C8-O9-C10 135°; C8-O9-C10-C11 -66°; C11 on C12 axial; C15 on C14 equatorial; C18 on C19 equatorial; N22 on C21 equatorial; C13 on C14 equatorial; C20 on C19 equatorial", "energy_above_the_lowest_kcal_per_mol": 2.68}
{"conformer": "4", "shape": "N4-C5-N6-C7 -114°; C5-N6-C7-C8 -53°; N6-C7-C8-O9 -43°; C7-C8-O9-C10 -57°; C8-O9-C10-C11 179°; C11 on C12 axial; C15 on C14 equatorial; C18 on C19 equatorial; N22 on C21 equatorial; C13 on C14 equatorial; C20 on C19 equatorial; hydrogen bond N23-H···O9 2.05 Å", "energy_above_the_lowest_kcal_per_mol": 3.50}
{"conformer": "5", "shape": "N4-C5-N6-C7 -122°; C5-N6-C7-C8 -166°; N6-C7-C8-O9 -76°; C7-C8-O9-C10 72°; C8-O9-C10-C11 148°; C11 on C12 axial; C15 on C14 equatorial; C18 on C19 equatorial; N22 on C21 equatorial; C13 on C14 equatorial; C20 on C19 equatorial; hydrogen bond N6-H···N22 2.05 Å", "energy_above_the_lowest_kcal_per_mol": 6.25}

## Cc1nnc(NO[Si](C)(C)C)[nH]1

{"conformer": "1", "shape": "N4-C5-N6-O7 -128°; C5-N6-O7-Si8 -129°; N6-O7-Si8-C9 64°", "energy_above_the_lowest_kcal_per_mol": 0.00}
{"conformer": "2", "shape": "N4-C5-N6-O7 -132°; C5-N6-O7-Si8 -129°; N6-O7-Si8-C9 -178°", "energy_above_the_lowest_kcal_per_mol": 0.01}
{"conformer": "3", "shape": "N4-C5-N6-O7 19°; C5-N6-O7-Si8 -109°; N6-O7-Si8-C9 175°", "energy_above_the_lowest_kcal_per_mol": 4.50}

## Cc1nnc(NS(=O)(=O)c2nncs2)s1

{"conformer": "1", "shape": "N4-C5-N6-S7 -147°; C5-N6-S7-O8 -49°; N6-S7-C10-N11 53°", "energy_above_the_lowest_kcal_per_mol": 0.00}
{"conformer": "2", "shape": "N4-C5-N6-S7 141°; C5-N6-S7-O8 -178°; N6-S7-C10-N11 -61°", "energy_above_the_lowest_kcal_per_mol": 0.01}
{"conformer": "3", "shape": "N4-C5-N6-S7 -141°; C5-N6-S7-O8 -49°; N6-S7-C10-N11 60°", "energy_above_the_lowest_kcal_per_mol": 0.02}
{"conformer": "4", "shape": "N4-C5-N6-S7 -138°; C5-N6-S7-O8 -50°; N6-S7-C10-N11 -68°", "energy_above_the_lowest_kcal_per_mol": 0.14}
{"conformer": "5", "shape": "N4-C5-N6-S7 10°; C5-N6-S7-O8 -172°; N6-S7-C10-N11 -50°", "energy_above_the_lowest_kcal_per_mol": 1.70}